## Geometry (computed, isolated molecules, Å, at the energy minimum)

22
C7H10ClF3O
C -0.335 1.722 -0.242
H 0.762 -2.523 2.755
F -3.377 2.261 -1.856
F -1.442 3.004 -2.444
H 0.346 2.015 -1.039
C 0.187 -0.731 -0.610
O -1.652 1.522 -0.797
C 1.686 -2.102 0.907
Cl 1.493 -0.376 -1.802
F -2.308 3.637 -0.588
H -0.385 2.510 0.508
C -2.178 2.587 -1.408
C 0.079 0.413 0.381
H -0.657 0.132 1.139
H 1.033 0.552 0.888
H 0.523 -2.833 -0.722
H -0.419 -2.313 0.672
H 2.626 -1.920 0.399
C 1.683 -2.335 2.218
H 2.601 -2.353 2.787
H -0.719 -0.795 -1.205
C 0.453 -2.075 0.059
SMILES: C=CC[C@H](Cl)CCOC(F)(F)F